# Computed conformers of CC(C)CC(C)(C)[N+](=O)[O-] (gas phase, atoms numbered as in the SMILES, hydrogens last, from a machine-learned potential, ±0.1 kcal/mol)

conformer,shape,energy above the lowest (kcal/mol)
1,C1-C2-C4-C5 175°; C2-C4-C5-C6 -47°; C4-C5-N8-O9 -134°,0.00
2,C1-C2-C4-C5 -140°; C2-C4-C5-C6 175°; C4-C5-N8-O9 -128°,1.00
3,C1-C2-C4-C5 174°; C2-C4-C5-C6 -156°; C4-C5-N8-O9 -65°,1.57
4,C1-C2-C4-C5 96°; C2-C4-C5-C6 71°; C4-C5-N8-O9 160°,2.75
5,C1-C2-C4-C5 -51°; C2-C4-C5-C6 -50°; C4-C5-N8-O9 -133°,2.96